## Calculated conformers (gas phase, atoms numbered as in the SMILES, hydrogens last, from a machine-learned potential, ±0.4 kJ/mol)

### NNc1ncc([C@@H](O)[C@]23NCCCC[C@H]2CCO3)nc1Cl

| conformer | shape | energy above the lowest (kJ/mol) |
| --- | --- | --- |
| 1 | H22-N1-N2-C3 -32°; N1-N2-C3-N4 -13°; C5-C6-C7-O8 137°; C6-C7-O8-H27 57°; C6-C7-C9-N10 176°; hydrogen bond N10-H···O8 2.21 Å | 0.0 |
| 2 | H22-N1-N2-C3 -79°; N1-N2-C3-N4 14°; C5-C6-C7-O8 137°; C6-C7-O8-H27 56°; C6-C7-C9-N10 176°; hydrogen bond N10-H···O8 2.20 Å | 0.6 |
| 3 | H22-N1-N2-C3 -82°; N1-N2-C3-N4 14°; C5-C6-C7-O8 -31°; C6-C7-O8-H27 81°; C6-C7-C9-N10 175°; hydrogen bond O8-H···O18 2.06 Å | 4.0 |
| 4 | H22-N1-N2-C3 29°; N1-N2-C3-N4 14°; C5-C6-C7-O8 -27°; C6-C7-O8-H27 97°; C6-C7-C9-N10 -74°; hydrogen bond O8-H···N10 2.06 Å | 6.2 |
| 5 | H22-N1-N2-C3 -81°; N1-N2-C3-N4 14°; C5-C6-C7-O8 156°; C6-C7-O8-H27 20°; C6-C7-C9-N10 -53°; hydrogen bond O8-H···N19 2.04 Å | 9.8 |

### CCNC(=O)COC(C)=O

| conformer | shape | energy above the lowest (kJ/mol) |
| --- | --- | --- |
| 1 | C1-C2-N3-C4 85°; C2-N3-C4-O5 3°; N3-C4-C6-O7 5°; C4-C6-O7-C8 -178°; C6-O7-C8-C9 -179° | 0.0 |
| 2 | C1-C2-N3-C4 80°; C2-N3-C4-O5 1°; N3-C4-C6-O7 -65°; C4-C6-O7-C8 88°; C6-O7-C8-C9 177°; hydrogen bond N3-H···O10 2.06 Å | 0.7 |
| 3 | C1-C2-N3-C4 85°; C2-N3-C4-O5 6°; N3-C4-C6-O7 76°; C4-C6-O7-C8 -88°; C6-O7-C8-C9 -177°; hydrogen bond N3-H···O10 2.07 Å | 0.9 |
| 4 | C1-C2-N3-C4 149°; C2-N3-C4-O5 0°; N3-C4-C6-O7 -2°; C4-C6-O7-C8 177°; C6-O7-C8-C9 180° | 2.0 |
| 5 | C1-C2-N3-C4 -150°; C2-N3-C4-O5 3°; N3-C4-C6-O7 72°; C4-C6-O7-C8 -89°; C6-O7-C8-C9 -175°; hydrogen bond N3-H···O10 2.06 Å | 3.2 |

### N#CCNc1cccc(O)c1

| conformer | shape | energy above the lowest (kJ/mol) |
| --- | --- | --- |
| 1 | C2-C3-N4-C5 62°; C3-N4-C5-C6 -162°; C8-C9-O10-H18 2° | 0.0 |
| 2 | C2-C3-N4-C5 -61°; C3-N4-C5-C6 -20°; C8-C9-O10-H18 1° | 0.1 |
| 3 | C2-C3-N4-C5 172°; C3-N4-C5-C6 20°; C8-C9-O10-H18 0° | 3.7 |
| 4 | C2-C3-N4-C5 -85°; C3-N4-C5-C6 23°; C8-C9-O10-H18 1° | 3.9 |
| 5 | C2-C3-N4-C5 84°; C3-N4-C5-C6 161°; C8-C9-O10-H18 1° | 4.3 |

### O=C(OC[SiH3])OCCCO

| conformer | shape | energy above the lowest (kJ/mol) |
| --- | --- | --- |
| 1 | O1-C2-O3-C4 -3°; C2-O3-C4-Si5 -85°; O1-C2-O6-C7 0°; C2-O6-C7-C8 95°; O6-C7-C8-C9 -65°; hydrogen bond O10-H···O1 1.99 Å | 0.0 |
| 2 | O1-C2-O3-C4 1°; C2-O3-C4-Si5 86°; O1-C2-O6-C7 -2°; C2-O6-C7-C8 179°; O6-C7-C8-C9 57° | 11.4 |
| 3 | O1-C2-O3-C4 2°; C2-O3-C4-Si5 85°; O1-C2-O6-C7 1°; C2-O6-C7-C8 179°; O6-C7-C8-C9 -59° | 11.5 |
| 4 | O1-C2-O3-C4 2°; C2-O3-C4-Si5 86°; O1-C2-O6-C7 1°; C2-O6-C7-C8 81°; O6-C7-C8-C9 61° | 12.3 |
| 5 | O1-C2-O3-C4 0°; C2-O3-C4-Si5 -180°; O1-C2-O6-C7 1°; C2-O6-C7-C8 81°; O6-C7-C8-C9 180° | 13.7 |

### C=C(C)/C=C/[C@@H](C=O)c1ccc(F)cc1

| conformer | shape | energy above the lowest (kJ/mol) |
| --- | --- | --- |
| 1 | C1-C2-C4-C5 -180°; C4-C5-C6-C7 -139°; C5-C6-C7-O8 1°; C5-C6-C9-C10 108° | 0.0 |
| 2 | C1-C2-C4-C5 -180°; C4-C5-C6-C7 126°; C5-C6-C7-O8 11°; C5-C6-C9-C10 107° | 1.5 |
| 3 | C1-C2-C4-C5 180°; C4-C5-C6-C7 18°; C5-C6-C7-O8 -116°; C5-C6-C9-C10 -40° | 2.0 |
| 4 | C1-C2-C4-C5 -179°; C4-C5-C6-C7 113°; C5-C6-C7-O8 -118°; C5-C6-C9-C10 -47° | 4.4 |

### C#C[C@@H]1CCCS[C@H](C=O)C1

| conformer | shape | energy above the lowest (kJ/mol) |
| --- | --- | --- |
| 1 | S7-C8-C9-O10 -106° | 0.0 |
| 2 | S7-C8-C9-O10 119° | 6.6 |
| 3 | S7-C8-C9-O10 -126° | 7.5 |
| 4 | S7-C8-C9-O10 -123° | 10.6 |
| 5 | S7-C8-C9-O10 131° | 11.9 |